Enthalpies of isomers (computed, isolated molecules, 298.15 K)

C13H19NOS (±1.1 kJ/mol)

| isomer | enthalpy above the lowest of these (kJ/mol) |
| --- | --- |
| Nc1ccc(CS[C@H]2CCCC[C@@H]2O)cc1 | 1 |
| Nc1ccc(CS[C@H]2CCCC[C@H]2O)cc1 | 0 |

C4H4BrCl (±0.7 kJ/mol)

| isomer | enthalpy above the lowest of these (kJ/mol) |
| --- | --- |
| C=C(Cl)/C=C\Br | 14 |
| C=C(Cl)/C=C/Br | 0 |

C11H11N (±0.9 kJ/mol)

| isomer | enthalpy above the lowest of these (kJ/mol) |
| --- | --- |
| CC#C[C@@H]1C=C[C@H](CC#N)C=C1 | 0 |
| CC#C[C@@H]1C=C[C@@H](CC#N)C=C1 | 0 |

C6H8F3N (±1.9 kJ/mol)

| isomer | enthalpy above the lowest of these (kJ/mol) |
| --- | --- |
| C#CCC[C@H](N)C(F)(F)F | 41 |
| C=CC/N=C/CC(F)(F)F | 0 |
| C=C[C@H](N/C=C\F)C(F)F | 78 |

C11H13NOS (±3 kJ/mol)

| isomer | enthalpy above the lowest of these (kJ/mol) |
| --- | --- |
| C=C[C@H](N/C=C\S)Oc1ccccc1 | 152 |
| CC(C)(C)c1cc(-c2cccs2)no1 | 116 |
| N#C[C@](O)(CC1CCC1)c1cccs1 | 134 |
| CC(=O)NC/C=C\c1cccc(S)c1 | 0 |

C7H13PS (±1.7 kJ/mol)

| isomer | enthalpy above the lowest of these (kJ/mol) |
| --- | --- |
| C=CCS/C=C/P(C)C | 40 |
| C=C(C)C(=S)CP(C)C | 0 |
| CP(C)[C@H]1C[C@H]1/C=C\S | 52 |
| CC#CCSCP(C)C | 83 |
| CP(C)C(=S)CC1CC1 | 52 |

C14H14O2 (±1.1 kJ/mol)

| isomer | enthalpy above the lowest of these (kJ/mol) |
| --- | --- |
| O=C(O)/C=C/C=C\C=C/Cc1ccccc1 | 14 |
| O=C(O)/C=C/C=C/C=C\Cc1ccccc1 | 7 |
| O=C(O)/C=C/C=C\C=C\Cc1ccccc1 | 6 |
| O=C(O)/C=C/C=C/C=C/Cc1ccccc1 | 0 |

C7H10OS2 (±0.8 kJ/mol)

| isomer | enthalpy above the lowest of these (kJ/mol) |
| --- | --- |
| CC(=O)[C@H]1SCC[C@H]2S[C@H]21 | 5 |
| CC(=O)[C@H]1SCC[C@@H]2S[C@@H]21 | 0 |
| CC(=O)[C@H]1SCC[C@H]2S[C@@H]21 | 87 |
| CC(=O)[C@H]1SCC[C@@H]2S[C@H]21 | 85 |